Enthalpies of isomers of C17H29NO4S, calculated (isolated molecules, 298.15 K, ±0.014 eV)

isomer,enthalpy above the lowest of these (eV)
CC(=O)N[C@@H]1C[C@@]2(C)C[C@@H]2O[C@H]1S(=O)(=O)C1CCCCCCC1,1.697
CC(=O)N[C@@H]1C[C@]2(C)C[C@@H]2O[C@H]1S(=O)(=O)C1CCCCCCC1,0.000
CC(=O)N[C@@H]1C[C@]2(C)C[C@@H]2O[C@@H]1S(=O)(=O)C1CCCCCCC1,0.148
CC(=O)N[C@@H]1C[C@]2(C)C[C@H]2O[C@@H]1S(=O)(=O)C1CCCCCCC1,1.781